Deprotonation enthalpies, computed (isolated molecules, 298.15 K, machine-learned potential, ±0.5 kcal/mol):

O=C(CCF)COC(F)(F)F

{"ion_formed": "O=C([CH-]CF)COC(F)(F)F", "atom": "C", "deprotonation_enthalpy_kcal_per_mol": 344.8}
{"ion_formed": "O=C([CH-]OC(F)(F)F)CCF", "atom": "C", "deprotonation_enthalpy_kcal_per_mol": 347.1}

COCC(c1ccnnc1)c1onnc1NN

{"ion_formed": "COCC(c1ccnnc1)c1onnc1[N-]N", "atom": "N", "deprotonation_enthalpy_kcal_per_mol": 348.9}
{"ion_formed": "COCC(c1ccnnc1)c1onnc1N[NH-]", "atom": "N", "deprotonation_enthalpy_kcal_per_mol": 362.6}

NC(=O)CC=C=O

{"ion_formed": "[NH-]C(=O)CC=C=O", "atom": "N", "deprotonation_enthalpy_kcal_per_mol": 353.4}
{"ion_formed": "NC(=O)[CH-]C=C=O", "atom": "C", "deprotonation_enthalpy_kcal_per_mol": 362.5}

O=C(O)c1cccc2ccc(C3CC3)cc12

{"ion_formed": "O=C([O-])c1cccc2ccc(C3CC3)cc12", "atom": "O", "deprotonation_enthalpy_kcal_per_mol": 337.8}

NC(=O)c1ccccc1O

{"ion_formed": "NC(=O)c1ccccc1[O-]", "atom": "O", "deprotonation_enthalpy_kcal_per_mol": 336.0}
{"ion_formed": "[NH-]C(=O)c1ccccc1O", "atom": "N", "deprotonation_enthalpy_kcal_per_mol": 341.1}

CC(=O)COC(=O)c1cccc(Cl)c1

{"ion_formed": "CC(=O)[CH-]OC(=O)c1cccc(Cl)c1", "atom": "C", "deprotonation_enthalpy_kcal_per_mol": 353.4}
{"ion_formed": "[CH2-]C(=O)COC(=O)c1cccc(Cl)c1", "atom": "C", "deprotonation_enthalpy_kcal_per_mol": 357.3}

O=[N+]([O-])C1CC(C2CC2)CO1

{"ion_formed": "O=[N+]([O-])[C-]1CC(C2CC2)CO1", "atom": "C", "deprotonation_enthalpy_kcal_per_mol": 363.4}

O=C(CC1CO1)Oc1ccccc1

{"ion_formed": "O=C([CH-]C1CO1)Oc1ccccc1", "atom": "C", "deprotonation_enthalpy_kcal_per_mol": 351.7}

COCC(CO)c1ccco1

{"ion_formed": "COCC(C[O-])c1ccco1", "atom": "O", "deprotonation_enthalpy_kcal_per_mol": 370.1}

NC(=O)C1CCCC(O)N1

{"ion_formed": "[NH-]C(=O)C1CCCC(O)N1", "atom": "N", "deprotonation_enthalpy_kcal_per_mol": 355.1}
{"ion_formed": "NC(=O)C1CCCC([O-])N1", "atom": "O", "deprotonation_enthalpy_kcal_per_mol": 361.9}
{"ion_formed": "NC(=O)C1CCCC(O)[N-]1", "atom": "N", "deprotonation_enthalpy_kcal_per_mol": 366.7}
{"ion_formed": "NC(=O)[C-]1CCCC(O)N1", "atom": "C", "deprotonation_enthalpy_kcal_per_mol": 370.9}

C=COC(C=CCO)c1ccc(C)cc1

{"ion_formed": "C=COC(C=CC[O-])c1ccc(C)cc1", "atom": "O", "deprotonation_enthalpy_kcal_per_mol": 361.6}